## Calculated electron affinities of radicals (isolated molecules, 298.15 K, from a machine-learned potential, ±0.5 kcal/mol)

radical: anion | electron affinity (kcal/mol)
COC[C](C)C(C)=O: COC[C-](C)C(C)=O | 40.1
[CH2]C(=O)C(C)COC: [CH2-]C(=O)C(C)COC | 45.0